# Conformers (computed, isolated molecules, atoms numbered as in the SMILES, hydrogens last, ±0.1 kcal/mol)

## O=C(CBr)Cc1ccc([N+](=O)[O-])cc1

conformer: shape | relative energy (kcal/mol)
- 1: O1-C2-C3-Br4 -124°; O1-C2-C5-C6 -118°; C2-C5-C6-C7 76°; C8-C9-N10-O11 -180° | 0.00
- 2: O1-C2-C3-Br4 -111°; O1-C2-C5-C6 -97°; C2-C5-C6-C7 67°; C8-C9-N10-O11 180° | 0.31
- 3: O1-C2-C3-Br4 -119°; O1-C2-C5-C6 59°; C2-C5-C6-C7 111°; C8-C9-N10-O11 179° | 0.74
- 4: O1-C2-C3-Br4 -116°; O1-C2-C5-C6 48°; C2-C5-C6-C7 -75°; C8-C9-N10-O11 -1° | 0.77
- 5: O1-C2-C3-Br4 -113°; O1-C2-C5-C6 35°; C2-C5-C6-C7 95°; C8-C9-N10-O11 -1° | 0.89

## O=C(CBr)Cc1ccco1

- 1: O1-C2-C3-Br4 -117°; O1-C2-C5-C6 -136°; C2-C5-C6-C7 -112° | 0.00
- 2: O1-C2-C3-Br4 -111°; O1-C2-C5-C6 -111°; C2-C5-C6-C7 94° | 0.73
- 3: O1-C2-C3-Br4 -110°; O1-C2-C5-C6 -104°; C2-C5-C6-C7 101° | 0.79
- 4: O1-C2-C3-Br4 8°; O1-C2-C5-C6 141°; C2-C5-C6-C7 -95° | 1.96
- 5: O1-C2-C3-Br4 93°; O1-C2-C5-C6 -139°; C2-C5-C6-C7 -100° | 1.98

## O=C(CC1CC1)CC1CC1

- 1: O1-C2-C3-C4 -10°; C2-C3-C4-C5 -86°; O1-C2-C7-C8 -10°; C2-C7-C8-C9 -86° | 0.00
- 2: O1-C2-C3-C4 14°; C2-C3-C4-C5 88°; O1-C2-C7-C8 -97°; C2-C7-C8-C9 -161° | 0.06
- 3: O1-C2-C3-C4 5°; C2-C3-C4-C5 159°; O1-C2-C7-C8 -5°; C2-C7-C8-C9 -88° | 0.13
- 4: O1-C2-C3-C4 -125°; C2-C3-C4-C5 145°; O1-C2-C7-C8 -124°; C2-C7-C8-C9 145° | 0.29
- 5: O1-C2-C3-C4 -124°; C2-C3-C4-C5 76°; O1-C2-C7-C8 -14°; C2-C7-C8-C9 -156° | 0.29

## O=C(CC1CCC1)CC(F)(F)F

- 1: O1-C2-C3-C4 -10°; C2-C3-C4-C5 -172°; O1-C2-C8-C9 -131°; C2-C8-C9-F10 -71° | 0.00
- 2: O1-C2-C3-C4 -2°; C2-C3-C4-C5 72°; O1-C2-C8-C9 -134°; C2-C8-C9-F10 169° | 0.05
- 3: O1-C2-C3-C4 -112°; C2-C3-C4-C5 167°; O1-C2-C8-C9 -131°; C2-C8-C9-F10 169° | 0.40
- 4: O1-C2-C3-C4 3°; C2-C3-C4-C5 174°; O1-C2-C8-C9 -1°; C2-C8-C9-F10 61° | 0.64
- 5: O1-C2-C3-C4 -7°; C2-C3-C4-C5 -74°; O1-C2-C8-C9 -132°; C2-C8-C9-F10 169° | 0.78

## O=C(C[C@@H]1CO1)C[C@H]1CO1

- 1: O1-C2-C3-C4 -9°; C2-C3-C4-C5 -93°; O1-C2-C7-C8 84°; C2-C7-C8-C9 -38° | 0.00
- 2: O1-C2-C3-C4 -88°; C2-C3-C4-C5 40°; O1-C2-C7-C8 -100°; C2-C7-C8-C9 -145° | 0.09
- 3: O1-C2-C3-C4 4°; C2-C3-C4-C5 -92°; O1-C2-C7-C8 -87°; C2-C7-C8-C9 -143° | 0.35
- 4: O1-C2-C3-C4 -140°; C2-C3-C4-C5 128°; O1-C2-C7-C8 -110°; C2-C7-C8-C9 -146° | 0.40

## O=C(CCCO)COc1ccccc1

- 1: O1-C2-C3-C4 -32°; C2-C3-C4-C5 -76°; C3-C4-C5-O6 51°; C4-C5-O6-H21 55°; O1-C2-C7-O8 -5° | 0.00
- 2: O1-C2-C3-C4 -10°; C2-C3-C4-C5 -82°; C3-C4-C5-O6 51°; C4-C5-O6-H21 45°; O1-C2-C7-O8 -164°; hydrogen bond O6-H···O1 2.21 Å | 0.11
- 3: O1-C2-C3-C4 -9°; C2-C3-C4-C5 -72°; C3-C4-C5-O6 -59°; C4-C5-O6-H21 -67°; O1-C2-C7-O8 -155° | 0.45
- 4: O1-C2-C3-C4 -92°; C2-C3-C4-C5 51°; C3-C4-C5-O6 51°; C4-C5-O6-H21 -77°; O1-C2-C7-O8 -180°; hydrogen bond O6-H···O1 2.23 Å | 0.72
- 5: O1-C2-C3-C4 -15°; C2-C3-C4-C5 -73°; C3-C4-C5-O6 -180°; C4-C5-O6-H21 -65°; O1-C2-C7-O8 154° | 0.92